## Calculated reaction enthalpies from bond strengths (gas phase, 298.15 K, bond dissociation enthalpies in kcal/mol, machine-learned potential, ±0.5 kcal/mol)

CSc1ccnc(C#N)n1 + chlorine (ClCl) -> hydrogen chloride (Cl) + CSc1cc(Cl)nc(C#N)n1; broken H-C in CSc1ccnc(C#N)n1 108.6, Cl-Cl in chlorine (ClCl) 57.8; formed H-Cl in hydrogen chloride (Cl) 103.0, C-Cl in CSc1cc(Cl)nc(C#N)n1 92.7; ΔH 166.4 - 195.7 = -29.3 kcal/mol